Distorted molecules: computed positions (Å) and forces (kJ/mol/Å, ±0.9); atoms in the order of the SMILES, hydrogens last

**FC=C=CCc1ccc(Cl)cc1**

Energy above the relaxed shape: 50.0 kJ/mol

20
positions, forces
F 3.878 0.372 2.358 9.4 25.8 -9.9
C 3.260 -0.812 2.340 -179.1 -104.2 -135.5
C 2.280 -1.102 1.454 477.3 159.3 435.7
C 1.325 -1.344 0.689 -305.1 -109.5 -334.2
C -0.143 -1.066 0.905 61.9 -192.7 332.7
C -0.712 -0.166 -0.044 -27.2 195.2 -143.4
C -1.713 -0.559 -0.881 -100.6 27.6 -128.2
C -2.249 0.323 -1.847 -144.4 -153.3 -87.8
C -1.755 1.581 -1.981 26.2 81.9 50.5
Cl -2.398 2.686 -3.146 -0.7 -8.3 -3.8
C -0.763 2.029 -1.100 49.1 90.8 -42.4
C -0.229 1.162 -0.174 -107.3 -89.6 -46.4
H 3.636 -1.507 3.083 -9.4 12.9 -15.7
H 1.525 -1.784 -0.292 10.0 3.6 10.6
H -0.236 -0.667 1.944 1.3 -8.7 -60.5
H -0.690 -2.045 0.963 41.1 76.7 -36.0
H -2.113 -1.560 -0.863 0.2 -15.5 20.0
H -3.092 -0.009 -2.534 121.2 34.8 98.6
H -0.394 3.068 -1.211 -22.4 -82.7 19.6
H 0.540 1.460 0.470 98.7 55.8 76.2

**C=C[C@@H](O/C=C\C(=O)O)C(F)F**

Energy above the relaxed shape: 503.5 kJ/mol

20
positions, forces
C -2.293 1.176 -0.682 -108.9 -620.6 3.1
C -2.191 -0.264 -0.413 -582.5 597.9 -213.0
C -1.049 -0.849 0.020 270.5 -684.7 14.5
O 0.092 -0.059 -0.054 -660.0 366.7 129.1
C 1.130 -0.607 -0.199 1377.6 13.6 -300.1
C 2.502 0.112 -0.491 -966.6 59.9 254.2
C 2.326 1.515 -0.310 224.6 654.2 -114.4
O 1.440 2.436 -0.149 219.1 -485.4 -18.0
O 3.705 2.190 -0.574 -44.4 -1226.2 -100.3
C -1.152 -1.467 1.441 -159.3 152.9 -148.2
F -2.222 -2.298 1.536 14.3 53.8 -8.3
F -0.099 -2.155 1.721 210.5 -133.9 60.1
H -3.219 1.457 -1.167 12.8 47.0 34.7
H -1.409 1.725 -0.717 107.5 108.3 14.1
H -3.124 -0.954 -0.472 171.8 145.2 6.1
H -0.876 -1.883 -0.621 -11.0 223.8 95.5
H 1.386 -1.607 -0.354 -118.6 -202.5 17.1
H 3.276 -0.509 -0.632 280.9 -131.0 -39.6
H 3.581 3.001 -0.448 -192.1 1021.5 160.9
H -1.218 -0.596 2.041 -46.4 39.3 152.5

**C[S@@](=O)CC(=O)Br**

Energy above the relaxed shape: 243.2 kJ/mol

12
positions, forces
C -1.305 0.804 0.429 477.0 -908.0 -533.0
S 0.321 0.440 1.208 -244.1 -364.9 337.0
O -0.271 -0.538 2.485 208.1 286.9 -360.5
C 0.892 -0.870 -0.027 253.6 83.1 391.4
C 1.032 -0.308 -1.305 145.7 188.5 -66.7
O 0.291 -0.610 -2.133 -140.0 -10.3 -324.1
Br 2.430 1.211 -1.578 -82.2 -102.5 31.3
H -1.702 -0.292 0.140 28.9 261.5 122.2
H -1.112 1.256 -0.465 34.4 153.9 -234.6
H -1.710 1.344 1.045 -483.2 507.2 630.4
H 0.147 -1.598 -0.056 -106.3 -121.4 22.7
H 1.869 -1.231 0.386 -92.0 25.9 -16.1

**C=C[C@@H]([SiH3])C[C@H](C=C)C(F)(F)F**

Energy above the relaxed shape: 1146.6 kJ/mol

25
positions, forces
C -1.355 -1.472 -2.476 -438.6 -523.5 -809.9
C -1.990 -0.725 -1.822 400.2 736.8 1042.9
C -1.042 0.072 -0.409 -240.4 -795.7 15.6
Si -2.021 -0.832 1.126 48.7 182.2 -73.2
C 0.357 -0.402 -0.363 365.9 56.6 -411.7
C 1.343 0.273 0.728 -580.3 196.8 -210.6
C 1.240 1.820 0.305 -427.9 -238.0 1377.6
C 0.634 2.524 1.588 948.7 933.5 -2242.7
C 2.671 -0.086 0.729 399.5 -517.5 -787.7
F 3.494 0.377 1.529 143.7 94.0 249.9
F 3.351 0.032 -0.646 -90.7 330.7 99.2
F 2.796 -1.431 0.486 -74.3 -164.7 367.0
H -0.553 -1.927 -2.529 772.2 -328.3 21.8
H -2.111 -1.933 -3.175 100.7 -4.2 -31.7
H -2.854 -0.347 -1.786 -640.1 224.2 -28.7
H -1.350 0.995 -0.425 -78.4 506.1 -9.2
H -3.521 -0.456 0.998 102.5 -52.5 22.7
H -1.714 -2.302 1.238 -23.8 52.4 -15.5
H -1.417 -0.102 2.336 -54.2 -60.3 -34.7
H 0.496 -1.478 -0.525 -48.3 -5.9 116.3
H 0.867 -0.185 -1.499 -91.9 19.6 264.4
H 0.867 -0.113 1.700 76.8 156.2 -79.8
H 1.436 2.271 -0.530 134.0 205.5 -446.7
H 0.279 2.166 2.272 -652.5 -657.0 1306.4
H 0.599 3.792 1.012 -51.6 -347.2 298.3

**N#CCCC(=O)NCCCl**

Energy above the relaxed shape: 336.1 kJ/mol

19
positions, forces
N -0.343 -3.977 2.810 86.5 -2149.9 833.1
C -0.382 -3.029 2.425 -106.0 2410.7 -870.3
C -0.405 -1.470 2.071 210.1 -365.1 184.3
C -0.324 -1.277 0.615 50.3 -488.6 -137.9
C -0.326 0.087 0.241 -63.0 -95.6 -45.2
O -0.442 0.957 1.028 21.1 301.2 237.3
N -0.346 0.250 -1.051 67.7 289.7 -122.0
C -0.190 1.514 -1.590 0.8 429.5 -425.2
C 1.217 2.221 -1.570 56.9 -287.0 231.5
Cl 2.395 1.175 -2.624 -84.0 92.3 101.2
H -1.254 -1.064 2.558 -76.8 44.1 8.5
H 0.494 -1.112 2.592 -34.2 14.4 -15.8
H 0.530 -1.899 0.036 -150.4 139.9 167.1
H -1.233 -1.778 0.221 28.3 43.4 -20.5
H -0.370 -0.452 -1.669 18.8 -319.4 -207.0
H -0.795 2.202 -1.066 -72.2 73.8 96.5
H -0.598 1.747 -2.718 79.7 -158.5 241.6
H 1.518 2.124 -0.415 3.6 44.5 -263.5
H 1.300 3.234 -1.953 -37.1 -19.4 6.1

**C=C[C@@H](CC#N)OC(=O)C[S@](C)=O**

Energy above the relaxed shape: 380.0 kJ/mol

24
positions, forces
C -1.357 1.116 1.576 -103.4 -121.7 -197.1
C -0.535 0.147 2.064 -693.4 1139.8 700.8
C 0.140 -0.807 1.575 754.4 -687.6 -588.5
C -0.191 -2.169 2.140 -92.0 -199.5 -677.5
C 0.611 -3.328 1.506 0.4 192.4 94.4
N 1.381 -4.051 1.028 -42.3 -6.2 6.8
O -0.018 -0.880 0.129 -82.9 -48.7 -114.7
C 0.730 -0.139 -0.749 364.1 124.4 705.4
O 1.673 0.574 -0.296 -251.1 -158.6 -176.1
C 0.339 -0.314 -2.051 90.6 98.8 -530.3
S -0.761 1.127 -2.659 628.5 -239.1 -603.9
C 0.470 2.352 -2.495 121.7 417.4 -204.4
O -1.773 1.412 -1.805 -638.7 151.8 575.6
H -1.868 1.877 2.189 74.2 -58.7 -6.8
H -1.762 1.070 0.513 85.0 18.1 127.1
H -0.406 0.478 3.165 40.2 -140.2 -135.9
H 1.222 -0.609 1.681 -8.9 -15.2 29.9
H -0.048 -2.077 3.099 26.0 -28.2 507.6
H -1.224 -2.338 1.757 35.6 -6.0 109.7
H -0.153 -1.194 -2.323 -130.9 -126.6 34.0
H 1.221 -0.363 -2.800 -109.3 72.8 132.3
H 1.313 2.232 -3.261 -116.8 -28.9 98.3
H 0.003 3.477 -2.851 79.5 -315.7 102.5
H 0.935 2.513 -1.522 -30.5 -34.9 10.6

**[SiH3]N1CC1**

Energy above the relaxed shape: 56.5 kJ/mol

11
positions, forces
Si 0.050 1.482 -0.468 267.0 -65.6 -215.2
N -0.666 0.012 -0.150 -8.5 -398.7 152.4
C 0.029 -1.339 -0.347 -29.1 154.4 51.8
C -0.281 -0.900 1.080 86.9 181.7 -326.5
H 1.554 1.471 -0.127 -73.1 9.1 -11.5
H -0.050 1.713 -1.968 1.5 0.6 71.6
H -0.576 2.463 0.243 -112.2 181.6 126.6
H 1.112 -1.244 -0.642 -123.8 -43.8 18.7
H -0.619 -2.092 -0.862 86.5 71.9 62.4
H -1.109 -1.267 1.599 -102.1 -55.4 56.9
H 0.528 -0.460 1.648 6.9 -35.9 12.6

**FC(F)(F)O[C@H]1CC[C@@H](c2ccco2)CC1**

Energy above the relaxed shape: 67.9 kJ/mol

29
positions, forces
F -3.805 -0.568 2.562 69.7 61.2 -22.9
C -2.501 -0.215 2.829 -116.7 -130.0 34.6
F -2.546 0.990 3.384 11.3 46.5 -46.7
F -2.119 -1.052 3.764 50.0 -43.3 49.5
O -1.702 -0.373 1.782 -16.5 84.6 -38.0
C -1.973 0.571 0.691 -67.7 30.0 -44.7
C -0.913 1.671 0.696 -50.7 -73.5 -215.7
C 0.450 1.086 0.408 74.6 -49.9 11.3
C 0.512 0.303 -0.887 -58.8 -94.7 -119.3
C 1.863 -0.268 -1.224 -358.3 17.7 381.8
C 2.719 -0.064 -2.168 54.4 207.0 -442.6
C 3.804 -0.874 -1.908 351.1 -162.4 18.9
C 3.593 -1.498 -0.716 -210.5 165.0 -142.4
O 2.319 -1.133 -0.270 138.3 -28.7 -51.9
C -0.565 -0.827 -0.874 -12.7 118.1 -104.2
C -1.971 -0.222 -0.633 61.2 -137.5 176.6
H -2.978 1.010 0.874 56.3 -29.0 -16.7
H -1.187 2.425 -0.098 18.7 -68.5 69.2
H -0.924 2.149 1.616 0.2 96.9 164.8
H 0.768 0.394 1.206 -16.7 40.5 -8.2
H 1.186 1.869 0.325 31.5 39.2 27.4
H 0.271 0.951 -1.730 -10.1 26.1 -2.9
H 2.567 0.573 -3.086 17.2 -77.5 133.0
H 4.744 -1.005 -2.498 -109.9 24.7 55.5
H 4.113 -2.184 -0.162 97.5 -132.0 116.7
H -0.283 -1.532 -0.139 0.3 -62.3 111.0
H -0.541 -1.404 -1.805 -6.2 33.8 -8.0
H -2.266 0.431 -1.419 -18.0 51.7 -70.4
H -2.703 -1.045 -0.537 20.6 46.2 -15.7